**Computed bond strengths (isolated molecules, 298.15 K, machine-learned potential, ±0.6 kcal/mol)**

**CC(=O)COc1cccc(F)c1**

| bond | radicals formed | bond dissociation enthalpy (kcal/mol) |
| --- | --- | --- |
| C-O | [CH2]C(C)=O + [O]c1cccc(F)c1 | 60.5 |
| C-C | C[C]=O + [CH2]Oc1cccc(F)c1 | 80.3 |
| C-C | [CH3] + O=[C]COc1cccc(F)c1 | 86.2 |
| C-H | CC(=O)[CH]Oc1cccc(F)c1 + [H] | 87.0 |
| C-H | [CH2]C(=O)COc1cccc(F)c1 + [H] | 96.0 |
| C-O | CC(=O)C[O] + Fc1c[c]ccc1 | 101.1 |
| C-H | CC(=O)COc1c[c]cc(F)c1 + [H] | 113.1 |
| C-H | CC(=O)COc1[c]ccc(F)c1 + [H] | 113.8 |
| C-H | CC(=O)COc1[c]c(F)ccc1 + [H] | 115.9 |
| C-H | CC(=O)COc1cc[c]c(F)c1 + [H] | 116.2 |
| C-F | CC(=O)COc1c[c]ccc1 + [F] | 126.4 |

**CC(=O)COc1cccc(N(C)C)c1**

| bond | radicals formed | bond dissociation enthalpy (kcal/mol) |
| --- | --- | --- |
| C-O | [CH2]C(C)=O + CN(C)c1cccc([O])c1 | 59.7 |
| C-N | C[N]c1cccc(OCC(C)=O)c1 + [CH3] | 70.0 |
| C-C | C[C]=O + [CH2]Oc1cccc(N(C)C)c1 | 80.6 |
| C-H | CC(=O)[CH]Oc1cccc(N(C)C)c1 + [H] | 86.3 |
| C-C | [CH3] + CN(C)c1cccc(OC[C]=O)c1 | 86.6 |
| C-H | [CH2]N(C)c1cccc(OCC(C)=O)c1 + [H] | 90.3 |
| C-N | CC(=O)COc1c[c]ccc1 + C[N]C | 95.3 |
| C-H | [CH2]C(=O)COc1cccc(N(C)C)c1 + [H] | 96.0 |
| C-O | CC(=O)C[O] + CN(C)c1c[c]ccc1 | 101.6 |
| C-H | CC(=O)COc1[c]c(N(C)C)ccc1 + [H] | 111.1 |
| C-H | CC(=O)COc1c[c]cc(N(C)C)c1 + [H] | 112.3 |
| C-H | CC(=O)COc1cc[c]c(N(C)C)c1 + [H] | 112.4 |
| C-H | CC(=O)COc1[c]ccc(N(C)C)c1 + [H] | 114.1 |